Geometry and vibrations (calculated, gas phase, Å, at the energy minimum)

COC(=O)c1c(O[C@H](Cl)N(C)C#N)ncn1C#N, C9H8ClN5O3:

26
C9H8ClN5O3
C -0.974 -2.233 -2.548
O -0.503 -1.528 -1.388
C -0.535 -2.250 -0.267
O -0.908 -3.394 -0.187
C -0.060 -1.483 0.880
C 0.372 -0.196 1.071
O 0.523 0.724 0.102
C 0.463 2.053 0.516
Cl -1.241 2.432 1.020
N 0.890 2.834 -0.588
C 0.147 2.711 -1.848
C 1.343 4.060 -0.279
N 1.767 5.114 -0.039
N 0.691 0.057 2.371
C 0.465 -1.064 3.002
N 0.013 -2.043 2.160
C -0.291 -3.300 2.552
N -0.518 -4.342 2.999
H -2.007 -2.538 -2.406
H -0.888 -1.528 -3.366
H -0.361 -3.111 -2.727
H 1.074 2.248 1.390
H 0.064 1.656 -2.088
H -0.844 3.154 -1.763
H 0.716 3.218 -2.620
H 0.603 -1.248 4.053

Frequencies (harmonic, cm-1): 20, 32, 49, 52, 58, 96, 109, 117, 132, 147, 154, 172, 190, 217, 254, 277, 298, 334, 359, 398, 410, 451, 475, 513, 536, 602, 610, 619, 694, 720, 730, 780, 795, 826, 855, 881, 993, 1039, 1088, 1139, 1147, 1157, 1185, 1222, 1230, 1244, 1300, 1307, 1318, 1332, 1402, 1415, 1453, 1463, 1490, 1496, 1500, 1508, 1522, 1531, 1643, 1780, 2292, 2317, 3057, 3071, 3147, 3157, 3158, 3179, 3188, 3273
Zero-point energy: 112.5 kcal/mol
Entropy at 298.15 K (vibrations below 60 cm^-1 counted as 60): 581.7 J/(mol K)
Rotational constants (GHz): 0.674, 0.234, 0.192

COC(=O)c1c(OC)csc1Cl, C7H7ClO3S:

19
C7H7ClO3S
C 1.584 0.261 2.769
O 0.673 0.102 1.676
C 0.442 1.226 0.989
O 0.916 2.297 1.273
C -0.481 0.995 -0.146
C -0.566 -0.196 -0.946
O 0.271 -1.225 -0.713
C 0.122 -2.326 -1.591
C -1.514 -0.118 -1.928
S -2.328 1.396 -1.896
C -1.382 1.932 -0.578
Cl -1.675 3.477 0.074
H 1.695 -0.728 3.197
H 1.181 0.956 3.500
H 2.540 0.636 2.410
H 0.859 -3.059 -1.283
H 0.308 -2.026 -2.624
H -0.879 -2.752 -1.510
H -1.767 -0.847 -2.676

Frequencies (harmonic, cm-1): 34, 76, 93, 107, 156, 174, 187, 218, 229, 283, 303, 325, 348, 390, 414, 502, 549, 623, 668, 705, 767, 799, 864, 902, 981, 1044, 1086, 1158, 1184, 1184, 1192, 1224, 1241, 1307, 1427, 1462, 1476, 1496, 1503, 1507, 1513, 1516, 1605, 1778, 3023, 3065, 3091, 3148, 3167, 3180, 3271
Zero-point energy: 83.7 kcal/mol
Entropy at 298.15 K (vibrations below 60 cm^-1 counted as 60): 464.2 J/(mol K)
Rotational constants (GHz): 0.801, 0.712, 0.388

COC(=O)c1c([P@](C)C[N+](=O)[O-])cc(Cl)c(F)c1O, C10H10ClFNO5P:

29
C10H10ClFNO5P
C -0.428 1.668 -3.209
O -0.281 1.072 -1.910
C 0.286 1.847 -0.991
O 0.701 2.962 -1.264
C 0.375 1.235 0.346
C -0.269 0.023 0.721
P -1.469 -0.864 -0.364
C -2.116 -2.176 0.739
C -0.301 -1.897 -1.387
N 0.844 -2.414 -0.600
O 1.872 -1.752 -0.609
O 0.670 -3.437 0.050
C -0.069 -0.467 2.002
C 0.746 0.205 2.915
Cl 0.980 -0.429 4.491
C 1.356 1.383 2.559
F 2.119 2.044 3.417
C 1.175 1.923 1.278
O 1.796 3.077 1.041
H -1.009 2.582 -3.136
H -0.948 0.927 -3.804
H 0.549 1.890 -3.629
H -2.700 -1.715 1.534
H -1.362 -2.838 1.160
H -2.798 -2.772 0.131
H 0.115 -1.294 -2.185
H -0.848 -2.756 -1.767
H -0.529 -1.382 2.335
H 1.541 3.355 0.137

Frequencies (harmonic, cm-1): 18, 32, 43, 71, 76, 113, 133, 144, 155, 158, 170, 180, 210, 247, 263, 282, 294, 303, 315, 322, 358, 396, 411, 414, 477, 495, 580, 582, 596, 622, 663, 702, 721, 739, 767, 786, 793, 822, 827, 841, 870, 914, 933, 945, 951, 983, 1053, 1184, 1192, 1208, 1233, 1247, 1259, 1285, 1325, 1330, 1344, 1394, 1401, 1446, 1459, 1470, 1483, 1488, 1496, 1507, 1515, 1598, 1623, 1638, 1728, 3037, 3072, 3108, 3122, 3141, 3162, 3183, 3198, 3243, 3446
Zero-point energy: 126.3 kcal/mol
Entropy at 298.15 K (vibrations below 60 cm^-1 counted as 60): 588.8 J/(mol K)
Rotational constants (GHz): 0.376, 0.290, 0.196

COC(=O)c1c(S)nc(NN)c2nc([C@H](O)C3CCCC3)[nH]c12, C14H19N5O3S:

42
C14H19N5O3S
C -2.274 2.148 -3.814
O -1.838 1.132 -2.903
C -1.836 -0.119 -3.431
O -2.178 -0.340 -4.569
C -1.379 -1.113 -2.468
C -1.282 -2.472 -2.789
S -1.721 -3.053 -4.392
N -0.860 -3.431 -1.937
C -0.499 -3.102 -0.702
N -0.039 -4.069 0.130
N -0.169 -5.434 -0.167
C -0.568 -1.769 -0.254
N -0.262 -1.226 0.979
C -0.513 0.050 0.827
C -0.343 1.099 1.880
O -0.575 2.344 1.229
C 1.036 1.010 2.525
C 1.265 2.114 3.590
C 2.390 2.994 3.034
C 3.237 2.005 2.238
C 2.184 1.170 1.509
N -0.961 0.363 -0.427
C -1.004 -0.800 -1.143
H -2.218 3.078 -3.260
H -1.624 2.179 -4.684
H -3.293 1.953 -4.138
H -1.411 -4.310 -4.050
H 0.008 -3.844 1.108
H 0.542 -5.666 -0.849
H -1.056 -5.566 -0.641
H -1.106 0.941 2.649
H -0.540 3.036 1.892
H 1.086 0.025 2.990
H 0.357 2.678 3.818
H 1.584 1.658 4.527
H 2.943 3.514 3.815
H 1.984 3.746 2.354
H 3.808 1.375 2.924
H 3.942 2.486 1.561
H 1.824 1.726 0.641
H 2.555 0.209 1.159
H -1.196 1.281 -0.759

Frequencies (harmonic, cm-1): 12, 33, 44, 46, 70, 75, 87, 111, 118, 142, 157, 171, 174, 184, 200, 221, 238, 242, 245, 272, 296, 301, 315, 324, 372, 392, 421, 426, 442, 478, 521, 537, 569, 611, 617, 638, 658, 666, 675, 702, 777, 784, 785, 788, 810, 821, 858, 885, 903, 923, 933, 956, 965, 984, 986, 991, 1028, 1038, 1054, 1080, 1088, 1127, 1138, 1177, 1185, 1187, 1200, 1205, 1222, 1238, 1247, 1258, 1264, 1306, 1312, 1319, 1329, 1339, 1352, 1356, 1363, 1366, 1379, 1395, 1411, 1422, 1452, 1478, 1494, 1494, 1497, 1502, 1503, 1511, 1521, 1540, 1576, 1642, 1651, 1710, 1766, 2694, 3010, 3029, 3037, 3040, 3048, 3066, 3072, 3087, 3103, 3107, 3117, 3151, 3174, 3469, 3543, 3641, 3670, 3848
Zero-point energy: 212.4 kcal/mol
Entropy at 298.15 K (vibrations below 60 cm^-1 counted as 60): 657.6 J/(mol K)
Rotational constants (GHz): 0.352, 0.145, 0.111

COC(=O)c1c(SC)ccc2nsnc12, C9H8N2O2S2:

23
C9H8N2O2S2
C -3.388 0.852 -0.983
O -2.289 0.021 -0.583
C -1.111 0.642 -0.563
O -0.941 1.800 -0.846
C -0.011 -0.291 -0.170
C 0.598 -0.226 1.058
S 0.024 0.920 2.285
C 0.970 2.381 1.788
C 1.678 -1.105 1.391
C 2.159 -2.035 0.514
C 1.550 -2.118 -0.763
N 1.883 -2.961 -1.756
S 0.881 -2.631 -2.971
N -0.007 -1.445 -2.346
C 0.465 -1.251 -1.103
H -3.205 1.260 -1.973
H -3.514 1.666 -0.275
H -4.255 0.203 -0.985
H 2.036 2.177 1.838
H 0.678 2.687 0.788
H 0.719 3.161 2.504
H 2.108 -1.013 2.379
H 2.974 -2.695 0.770

Frequencies (harmonic, cm-1): 34, 62, 73, 91, 102, 154, 172, 177, 199, 206, 218, 278, 321, 343, 391, 409, 462, 524, 566, 597, 647, 687, 709, 723, 774, 803, 824, 835, 860, 890, 960, 977, 985, 988, 1003, 1058, 1134, 1169, 1184, 1220, 1258, 1309, 1348, 1357, 1385, 1436, 1473, 1475, 1496, 1497, 1506, 1513, 1568, 1628, 1786, 3049, 3069, 3146, 3154, 3159, 3186, 3198, 3219
Zero-point energy: 101.5 kcal/mol
Entropy at 298.15 K (vibrations below 60 cm^-1 counted as 60): 502.9 J/(mol K)
Rotational constants (GHz): 0.713, 0.407, 0.285

COC(=O)c1c([N+](=O)[O-])ccc2c(N)cncc12, C11H9N3O4:

27
C11H9N3O4
C 2.483 0.856 -3.284
O 1.811 0.189 -2.205
C 0.629 0.721 -1.888
O 0.181 1.736 -2.346
C -0.038 -0.071 -0.801
C -0.584 -1.312 -1.006
N -0.567 -1.915 -2.343
O -0.392 -1.174 -3.299
O -0.744 -3.122 -2.416
C -1.181 -2.058 0.027
C -1.248 -1.525 1.285
C -0.717 -0.240 1.549
C -0.767 0.365 2.835
N -1.339 -0.313 3.910
C -0.169 1.595 2.995
N 0.453 2.278 2.008
C 0.478 1.750 0.808
C -0.095 0.486 0.506
H 2.679 1.892 -3.021
H 3.408 0.311 -3.429
H 1.865 0.818 -4.177
H -1.572 -3.037 -0.200
H -1.688 -2.106 2.082
H -2.196 -0.797 3.692
H -1.462 0.268 4.724
H -0.180 2.077 3.966
H 0.952 2.329 0.027

Frequencies (harmonic, cm-1): 20, 57, 73, 90, 118, 149, 161, 176, 216, 230, 250, 270, 292, 301, 312, 367, 376, 456, 484, 510, 536, 570, 607, 609, 628, 672, 698, 742, 744, 792, 808, 811, 848, 869, 883, 896, 937, 980, 987, 1019, 1103, 1145, 1173, 1184, 1186, 1212, 1224, 1251, 1304, 1333, 1343, 1385, 1410, 1441, 1458, 1470, 1481, 1497, 1506, 1548, 1587, 1624, 1638, 1660, 1673, 1800, 3069, 3154, 3162, 3188, 3188, 3206, 3236, 3556, 3653
Zero-point energy: 123.8 kcal/mol
Entropy at 298.15 K (vibrations below 60 cm^-1 counted as 60): 519.8 J/(mol K)
Rotational constants (GHz): 0.701, 0.342, 0.243